A relaxed molecule, calculated positions (Å). Atoms in the order of the SMILES, hydrogens last

CC(=O)N/C=C(/O)CC(F)(F)F

20
CC(=O)N/C=C(/O)CC(F)(F)F
C -0.078 2.530 -2.111
C 0.454 2.169 -0.749
O 1.056 2.958 -0.050
N 0.209 0.881 -0.347
C 0.774 0.384 0.836
C 0.318 -0.701 1.466
O 0.912 -1.234 2.578
C -0.901 -1.470 1.069
C -0.639 -2.532 0.032
F 0.313 -3.387 0.397
F -1.745 -3.239 -0.220
F -0.252 -1.986 -1.139
H -0.622 1.717 -2.589
H -0.736 3.390 -2.008
H 0.757 2.824 -2.743
H -0.166 0.234 -1.016
H 1.609 0.960 1.211
H 1.705 -0.733 2.783
H -1.658 -0.804 0.658
H -1.311 -1.965 1.947

Angles: C1–C2–O3 123°, C1–C2–N4 115°, O3–C2–N4 122°, C2–N4–C5 121°, N4–C5–C6 123°, C5–C6–O7 123°, C5–C6–C8 125°, O7–C6–C8 112°, C6–C8–C9 114°, C8–C9–F10 113°, C8–C9–F11 111°, C8–C9–F12 111°, F10–C9–F11 108°, F10–C9–F12 107°, F11–C9–F12 107°